# Geometry and vibrations (computed, gas phase, Å, at the energy minimum)

## CS(=O)(=O)c1nc2[nH]nnc2c(O)c1C#N, C7H5N5O3S

21
C7H5N5O3S
O -1.6199 -0.0988 2.9425
C -0.8177 1.4974 1.3895
H -1.6645 -1.0568 3.0756
H 0.7469 -0.2732 -3.1760
C -0.1606 1.7230 0.1823
H 0.2390 3.6515 -0.6423
N -0.1431 3.0695 0.0822
N -1.1588 2.7031 1.9493
H 1.8957 -1.6403 -3.3046
O -0.3576 -2.4504 -1.7969
C -1.0036 0.1720 1.8028
O 1.8070 -2.3900 -0.5829
C -0.6784 -2.1605 1.3472
N 0.3364 0.8181 -0.6710
C -0.4962 -0.8053 0.9365
C 0.1501 -0.4199 -0.2607
S 0.7785 -1.7237 -1.3204
H 2.3095 -0.2217 -2.2940
N -0.7483 3.6346 1.1553
N -0.9220 -3.1771 1.8485
C 1.5075 -0.8515 -2.6629

Harmonic vibrations (cm^-1): 19, 76, 97, 111, 146, 183, 212, 233, 250, 262, 275, 302, 331, 407, 416, 482, 501, 502, 523, 545, 567, 574, 656, 658, 703, 718, 766, 774, 808, 854, 976, 978, 991, 1032, 1051, 1180, 1198, 1258, 1285, 1327, 1354, 1364, 1386, 1398, 1412, 1452, 1457, 1461, 1522, 1630, 1673, 2270, 3070, 3175, 3199, 3666, 3711
Zero-point energy: 85.0 kcal/mol
Entropy at 298.15 K (vibrations below 60 cm^-1 counted as 60): 483.3 J/(mol K)
Rotational constants (GHz): 0.818, 0.409, 0.289

## NC(=O)NC(=O)O, C2H4N2O3

11
C2H4N2O3
N -0.8768 1.4727 0.4097
O 1.0731 0.5483 -1.2332
H -0.1675 -1.6431 0.6764
C -0.9699 0.2171 0.8802
C 0.8429 -0.4996 -0.6742
H 2.1334 -1.4249 -1.6376
O -1.7312 -0.1631 1.7418
H -1.4991 2.1513 0.8025
H -0.2185 1.6981 -0.3174
N -0.0842 -0.7148 0.2989
O 1.4977 -1.6419 -0.9471

Harmonic vibrations (cm^-1): 79, 116, 258, 304, 417, 444, 528, 585, 606, 657, 696, 775, 795, 959, 1075, 1139, 1188, 1339, 1402, 1543, 1614, 1807, 1816, 3566, 3645, 3741, 3810
Zero-point energy: 49.9 kcal/mol
Entropy at 298.15 K (vibrations below 60 cm^-1 counted as 60): 343.3 J/(mol K)
Rotational constants (GHz): 6.040, 1.902, 1.446

## C=C[C@H](C[C@@H](C=C)C(C)(C)C)c1ccc(C)cc1, C18H26

44
C18H26
C -1.5441 0.9308 -2.4976
H -0.0283 -1.7267 0.4578
H 2.8707 2.0786 3.1754
C 1.9099 0.4804 4.2361
H 1.6987 1.7437 5.9618
H 3.3644 1.3483 5.5590
H -2.7863 -0.9700 -0.6585
H 0.0400 2.3982 -2.1367
C -0.2829 0.2473 -0.3529
H -2.6891 -3.2572 -1.4462
H -3.0664 -0.2789 -3.4805
H -1.0457 0.5644 0.3623
H 0.3625 1.2901 -3.4753
C -1.9750 -1.2768 -1.3129
H -2.9781 2.5363 -2.3514
C 1.8344 0.7750 1.8310
H 1.2819 -3.2314 -0.8515
H 2.4643 -0.4072 -0.7573
H 0.8516 -1.2361 4.9605
H -1.5099 -0.2680 -4.3068
H -2.5630 1.1491 -4.3921
H -3.4058 1.1315 -1.3819
H -1.1337 -2.8882 -2.3768
C -0.9533 -0.2291 -1.6482
C 1.0489 -0.3700 1.6811
H -0.1885 -0.7052 -2.2710
C -2.2137 0.3461 -3.7413
C -0.4179 1.8556 -2.9627
H -2.1254 2.2249 -0.8420
C 2.2571 1.1908 3.0862
C 1.1297 -0.6624 4.0855
C -2.5711 1.7487 -1.7153
C 0.7063 -1.0810 2.8274
H 2.3275 0.1383 6.3166
C 0.5829 -0.8323 0.3179
H 0.1059 -1.9772 2.7354
H 0.3436 1.1186 -0.5498
H -0.8105 2.5960 -3.6611
C -1.9315 -2.5410 -1.7322
C 2.3511 0.9510 5.5932
H 2.1255 1.3488 0.9603
H 2.8374 -2.6325 -1.6542
C 1.7556 -1.2030 -0.5455
C 1.9701 -2.4186 -1.0459

Harmonic vibrations (cm^-1): 13, 21, 29, 42, 52, 59, 79, 90, 128, 169, 187, 212, 227, 240, 265, 269, 281, 316, 322, 333, 356, 364, 394, 410, 412, 424, 445, 466, 523, 537, 588, 650, 668, 672, 734, 778, 807, 820, 841, 850, 875, 896, 932, 937, 947, 950, 959, 959, 961, 982, 992, 1007, 1018, 1024, 1031, 1037, 1040, 1065, 1075, 1099, 1115, 1129, 1174, 1203, 1215, 1232, 1241, 1256, 1259, 1271, 1285, 1306, 1321, 1325, 1332, 1343, 1356, 1361, 1381, 1403, 1403, 1417, 1430, 1443, 1461, 1462, 1485, 1487, 1492, 1494, 1496, 1502, 1513, 1515, 1524, 1554, 1622, 1664, 1686, 1689, 3020, 3024, 3026, 3031, 3037, 3038, 3052, 3088, 3094, 3098, 3102, 3104, 3110, 3114, 3117, 3126, 3129, 3130, 3139, 3142, 3162, 3164, 3179, 3182, 3228, 3231
Zero-point energy: 245.3 kcal/mol
Entropy at 298.15 K (vibrations below 60 cm^-1 counted as 60): 614.1 J/(mol K)
Rotational constants (GHz): 0.742, 0.201, 0.187

## C=C[C@@H](C[C@@H](C=C)C(C)(C)C)c1ccc(C)cc1, C18H26

44
C18H26
H -1.2598 1.0215 1.1023
C 2.4969 -1.3698 1.1783
C 0.1654 -0.1887 -5.1263
C 0.3936 3.1257 0.5757
C -0.8330 0.6235 -2.9586
C 0.2965 0.2795 -3.7045
C 0.1120 4.0097 -0.3804
C 1.4739 -0.8865 1.8832
C 1.6560 0.8515 -1.7822
H 0.4445 3.4687 1.6050
C 0.5310 1.1916 -1.0379
H -0.0206 0.6509 -5.7971
H -0.2674 -1.1777 4.0781
H 2.3749 -1.6480 0.1389
C -0.9848 -1.5197 2.0482
C 0.0951 -0.6601 1.3346
H -1.3361 -3.6180 2.4385
H -1.8140 0.5341 -3.4088
H 0.1019 -0.9882 0.2897
H -0.6650 -0.8851 -5.2351
H -1.9326 -1.7368 3.9746
C 1.5417 0.4023 -3.0957
H 1.6383 -0.6062 2.9201
C -0.2138 0.8434 1.3540
H 1.0739 -0.6865 -5.4598
H 1.7081 1.4829 0.6878
H 0.3615 -3.1483 2.5781
H -0.0609 5.0478 -0.1359
C -0.7192 1.0732 -1.6502
H -0.3756 -3.3119 0.9865
H -0.0656 1.2347 2.3642
C -1.1891 -1.0938 3.5016
H -2.7395 -0.4009 1.3681
H 2.4336 0.1374 -3.6494
H -1.6137 1.3348 -1.0997
H -1.5465 -0.0666 3.5738
H 0.0543 3.7229 -1.4213
H -3.0404 -2.0956 1.7225
C -2.3134 -1.4011 1.2992
H 3.4759 -1.4983 1.6183
C 0.6683 1.6555 0.3912
H 2.6349 0.9287 -1.3257
H -2.1865 -1.6463 0.2432
C -0.5551 -2.9863 2.0130

Harmonic vibrations (cm^-1): 17, 24, 32, 43, 49, 74, 95, 102, 142, 166, 182, 211, 218, 246, 262, 277, 284, 319, 331, 341, 356, 360, 410, 413, 416, 436, 457, 468, 530, 545, 599, 649, 656, 679, 724, 749, 796, 823, 836, 854, 870, 931, 936, 940, 949, 951, 958, 959, 972, 984, 1003, 1008, 1019, 1025, 1028, 1039, 1040, 1064, 1065, 1100, 1108, 1125, 1145, 1203, 1207, 1230, 1242, 1249, 1257, 1270, 1290, 1311, 1320, 1327, 1339, 1343, 1348, 1377, 1394, 1403, 1403, 1417, 1430, 1446, 1451, 1462, 1486, 1487, 1492, 1495, 1496, 1503, 1513, 1515, 1524, 1555, 1622, 1665, 1685, 1686, 3019, 3020, 3024, 3027, 3031, 3034, 3038, 3089, 3096, 3099, 3102, 3103, 3110, 3114, 3117, 3126, 3128, 3131, 3139, 3151, 3164, 3164, 3180, 3183, 3228, 3239
Zero-point energy: 245.4 kcal/mol
Entropy at 298.15 K (vibrations below 60 cm^-1 counted as 60): 607.2 J/(mol K)
Rotational constants (GHz): 0.553, 0.273, 0.240

## C[C@](CB(O)O)(O[C@](N)(C#N)c1nnno1)C(F)(F)F, C7H9BF3N5O4

29
C7H9BF3N5O4
O 2.0974 -1.0821 0.5955
F 0.5869 2.0547 1.7503
N -1.2827 -3.5625 2.2445
C -0.8096 1.6244 -1.6212
H -0.6123 -2.3015 -1.7464
O -2.0212 -1.5635 1.9394
N -3.4444 -0.6602 -1.3832
C -0.0827 2.3607 0.6369
C -1.2901 -1.9409 0.9096
N -1.9785 -2.6941 2.8069
H 1.4799 0.3594 -1.6496
H -1.8445 1.8366 -1.3654
H -0.3653 2.5164 -2.0577
O -0.5808 0.1484 0.3583
O 3.3475 0.9474 0.9475
F -1.3403 2.6260 0.9828
H -0.7713 0.8281 -2.3595
N -0.1765 -1.5325 -1.2542
C 1.4716 0.9694 -0.7463
H 2.6525 -1.4964 1.2579
F 0.4451 3.4868 0.1467
C -2.4005 -0.7854 -0.9040
H 3.8708 0.4685 1.5918
C -1.0678 -1.0014 -0.2653
H 0.6594 -1.8703 -0.7885
B 2.3461 0.2458 0.3535
C -0.0001 1.2291 -0.3982
H 1.9253 1.9277 -0.9990
N -0.8138 -3.1383 1.0169

Harmonic vibrations (cm^-1): 30, 37, 50, 62, 68, 86, 94, 114, 142, 180, 204, 225, 244, 249, 284, 285, 305, 322, 331, 348, 373, 401, 434, 444, 452, 471, 490, 502, 550, 574, 601, 605, 616, 674, 683, 687, 735, 759, 792, 817, 840, 891, 930, 962, 965, 971, 983, 1041, 1045, 1062, 1098, 1116, 1158, 1204, 1207, 1211, 1225, 1241, 1284, 1353, 1367, 1378, 1396, 1418, 1430, 1434, 1472, 1510, 1512, 1580, 1656, 2290, 3065, 3068, 3119, 3149, 3161, 3490, 3590, 3865, 3870
Zero-point energy: 122.8 kcal/mol
Entropy at 298.15 K (vibrations below 60 cm^-1 counted as 60): 595.2 J/(mol K)
Rotational constants (GHz): 0.485, 0.285, 0.243

## C[C@](CB(O)O)(O[C@@](N)(C#N)c1nnno1)C(F)(F)F, C7H9BF3N5O4

29
C7H9BF3N5O4
H 0.5994 -2.1310 0.7962
N 0.9551 -1.4372 3.1610
C 0.8134 -0.3089 2.5468
O 0.2861 -1.3776 -2.8266
C -1.1164 0.4291 -0.4888
O -0.5369 0.3361 0.8392
C 1.7983 0.8699 0.6674
N 0.9030 -1.0843 4.4954
C -0.1431 0.8072 -1.6064
C -1.9220 -0.8267 -0.7732
H -0.7781 1.0976 -2.4490
O 2.1865 -0.1405 -2.2725
N 1.0294 -1.3462 0.3213
H -2.6007 -1.0235 0.0533
N 2.6256 1.6219 0.3750
H -2.4975 -0.7000 -1.6878
F -2.9306 1.3757 0.7263
N 0.7530 0.1421 4.6516
H 0.9633 -1.9272 -3.2275
H 2.5153 0.6488 -1.8387
C 0.7572 -0.1345 1.0401
B 0.8313 -0.2974 -2.2006
C -2.0855 1.6053 -0.2774
F -1.4382 2.7387 -0.0076
O 0.6850 0.7270 3.3482
H 2.0232 -1.5194 0.2440
F -2.8179 1.8117 -1.3775
H -1.2525 -1.6675 -0.9130
H 0.3943 1.7107 -1.3194

Harmonic vibrations (cm^-1): 36, 47, 57, 64, 86, 102, 108, 125, 147, 171, 179, 210, 232, 246, 249, 271, 296, 302, 321, 340, 353, 408, 424, 460, 469, 479, 494, 535, 571, 583, 591, 613, 627, 662, 678, 685, 740, 751, 794, 810, 836, 867, 911, 956, 972, 979, 1031, 1042, 1045, 1060, 1077, 1122, 1142, 1198, 1214, 1224, 1247, 1273, 1289, 1331, 1343, 1383, 1411, 1420, 1434, 1440, 1472, 1503, 1511, 1585, 1663, 2288, 3042, 3070, 3106, 3150, 3182, 3504, 3597, 3852, 3859
Zero-point energy: 122.9 kcal/mol
Entropy at 298.15 K (vibrations below 60 cm^-1 counted as 60): 594.0 J/(mol K)
Rotational constants (GHz): 0.450, 0.291, 0.224